## Computed bond strengths (gas phase, 298.15 K, ±2 kJ/mol)

### CCCC=CCl

bond	radicals formed	bond dissociation enthalpy (kJ/mol)
C-H	CCCC=[C]Cl + hydrogen atom, [H]	456
C-H	CCC[C]=CCl + hydrogen atom, [H]	452
C-C	[CH2]CC + [CH]=CCl	428
C-H	[CH2]CCC=CCl + hydrogen atom, [H]	424
C-H	C[CH]CC=CCl + hydrogen atom, [H]	414
C-Cl	[CH]=CCCC + chlorine atom, [Cl]	400
C-C	methyl radical, [CH3] + [CH2]CC=CCl	377
C-H	CC[CH]C=CCl + hydrogen atom, [H]	356
C-C	ethyl radical, [CH2]C + [CH2]C=CCl	306

### COC(=O)CC(=O)C=CCC(N)=O

bond	radicals formed	bond dissociation enthalpy (kJ/mol)
N-H	COC(=O)CC(=O)C=CCC([NH])=O + hydrogen atom, [H]	479
C-H	COC(=O)CC(=O)[C]=CCC(N)=O + hydrogen atom, [H]	460
C-H	COC(=O)CC(=O)C=[C]CC(N)=O + hydrogen atom, [H]	446
C-O	methoxy radical, C[O] + NC(=O)CC=CC(=O)C[C]=O	425
C-H	[CH2]OC(=O)CC(=O)C=CCC(N)=O + hydrogen atom, [H]	423
C-N	COC(=O)CC(=O)C=CC[C]=O + amino radical, [NH2]	423
C-C	[CH]=CC(=O)CC(=O)OC + [CH2]C(N)=O	419
C-C	COC(=O)C[C]=O + [CH]=CCC(N)=O	419
C-H	COC(=O)[CH]C(=O)C=CCC(N)=O + hydrogen atom, [H]	396
C-O	methyl radical, [CH3] + NC(=O)CC=CC(=O)CC([O])=O	376
C-C	CO[C]=O + [CH2]C(=O)C=CCC(N)=O	361
C-H	COC(=O)CC(=O)C=C[CH]C(N)=O + hydrogen atom, [H]	349
C-C	[CH2]C(=O)OC + NC(=O)CC=C[C]=O	338
C-C	[CH2]C=CC(=O)CC(=O)OC + N[C]=O	302

### CC(C)(C)C1COC(CN)C1

bond	radicals formed	bond dissociation enthalpy (kJ/mol)
C-H	[CH2]C(C)(C)C1COC(CN)C1 + hydrogen atom, [H]	424
N-H	CC(C)(C)C1COC(C[NH])C1 + hydrogen atom, [H]	422
C-H	CC(C)(C)C1[CH]C(CN)OC1 + hydrogen atom, [H]	411
C-H	CC(C)(C)[C]1COC(CN)C1 + hydrogen atom, [H]	401
C-H	CC(C)(C)C1CO[C](CN)C1 + hydrogen atom, [H]	393
C-H	CC(C)(C)C1[CH]OC(CN)C1 + hydrogen atom, [H]	388
C-H	CC(C)(C)C1COC([CH]N)C1 + hydrogen atom, [H]	385
C-N	[CH2]C1CC(C(C)(C)C)CO1 + amino radical, [NH2]	366
C-C	methyl radical, [CH3] + C[C](C)C1COC(CN)C1	362
C-C	tert-butyl radical, C[C](C)C + NCC1C[CH]CO1	350
C-C	CC(C)(C)C1C[CH]OC1 + [CH2]N	333